Deprotonation enthalpies, calculated (gas phase, 298.15 K, ±0.5 kcal/mol):

N#CCOc1cccc(CN)c1

ion formed: atom | deprotonation enthalpy (kcal/mol)
N#C[CH-]Oc1cccc(CN)c1: C | 363.1
N#CCOc1cccc(C[NH-])c1: N | 381.4

CCC(N)C(=O)OCN

CC[C-](N)C(=O)OCN: C | 372.0
CCC([NH-])C(=O)OCN: N | 386.9

CC1CCCCC1NC(=O)Nc1cnno1

CC1CCCCC1NC(=O)[N-]c1cnno1: N | 329.8
CC1CCCCC1[N-]C(=O)Nc1cnno1: N | 337.3

C#Cc1cc(CO)oc1F

C#Cc1cc(C[O-])oc1F: O | 362.9
[C-]#Cc1cc(CO)oc1F: C | 368.3